Calculated positions (Å), a relaxed molecule. Atoms in the order of the SMILES, hydrogens last

# C=C(C)C/C(O)=C/c1ccncc1

26
C=C(C)C/C(O)=C/c1ccncc1
C 1.132 3.224 1.937
C 0.116 2.425 1.598
C -0.736 1.719 2.609
C -0.187 2.129 0.152
C 0.227 0.727 -0.208
O 1.501 0.403 0.139
C -0.577 -0.137 -0.848
C -0.297 -1.504 -1.273
C -1.326 -2.240 -1.872
C -1.095 -3.543 -2.287
N 0.077 -4.171 -2.153
C 1.059 -3.466 -1.583
C 0.933 -2.157 -1.133
H 1.378 3.412 2.972
H 1.722 3.730 1.184
H -0.405 1.928 3.624
H -1.776 2.033 2.510
H -0.712 0.640 2.446
H 0.359 2.830 -0.484
H -1.252 2.244 -0.051
H 1.832 1.088 0.734
H -1.566 0.234 -1.080
H -2.302 -1.796 -2.014
H -1.890 -4.114 -2.750
H 2.008 -3.976 -1.480
H 1.778 -1.659 -0.688